A relaxed molecule, calculated positions (Å). Atoms in the order of the SMILES, hydrogens last

OB(O)/C=C/OCc1ccccc1:

Bonds of each atom but hydrogen, with their lengths:
O1: B2 1.372, H14 0.957
B2: O1 1.372, O3 1.373, C4 1.540
O3: B2 1.373, H15 0.957
C4: B2 1.540, C5 1.341, H16 1.082
C5: C4 1.341, O6 1.351, H17 1.082
O6: C5 1.351, C7 1.423
C7: O6 1.423, C8 1.506, H18 1.092, H19 1.089
C8: C7 1.506, C9 1.391, C13 1.393
C9: C8 1.391, C10 1.391, H20 1.083
C10: C9 1.391, C11 1.389, H21 1.082
C11: C10 1.389, C12 1.391, H22 1.081
C12: C11 1.391, C13 1.389, H23 1.081
C13: C8 1.393, C12 1.389, H24 1.082

Double bond: C4=C5
Aromatic bonds: C8:C9, C8:C13, C9:C10, C10:C11, C11:C12, C12:C13

Angles: O1–B2–O3 123°, O1–B2–C4 118°, O3–B2–C4 119°, B2–C4–C5 120°, C4–C5–O6 129°, C5–O6–C7 117°, O6–C7–C8 113°, C7–C8–C9 120°, C7–C8–C13 120°, C9–C8–C13 119°, C8–C9–C10 121°, C9–C10–C11 120°, C10–C11–C12 120°, C11–C12–C13 120°, C8–C13–C12 120°

atom,x (Å),y (Å),z (Å)
O1,-2.559,-1.337,2.550
B2,-2.794,-0.830,1.297
O3,-4.002,-0.303,0.913
C4,-1.635,-0.865,0.284
C5,-1.824,-0.421,-0.967
O6,-0.946,-0.394,-1.993
C7,0.353,-0.915,-1.737
C8,1.207,0.004,-0.903
C9,2.088,-0.518,0.038
C10,2.913,0.324,0.777
C11,2.854,1.698,0.583
C12,1.970,2.226,-0.352
C13,1.153,1.383,-1.094
H14,-3.303,-1.297,3.151
H15,-4.683,-0.317,1.585
H16,-0.669,-1.239,0.596
H17,-2.777,-0.021,-1.286
H18,0.274,-1.897,-1.265
H19,0.791,-1.042,-2.726
H20,2.124,-1.588,0.202
H21,3.592,-0.094,1.508
H22,3.491,2.355,1.159
H23,1.918,3.295,-0.503
H24,0.458,1.791,-1.816